**Bond dissociation enthalpies (calculated, gas phase, 298.15 K, ±2 kJ/mol)**

CC(C)(C)c1cccnc1CO

bond: radicals formed, bond dissociation enthalpy (kJ/mol)
C-C: [CH3] + C[C](C)c1cccnc1CO, 315
C-C: C[C](C)C + OCc1[c]cccn1, 396
C-C: CC(C)(C)c1[c]nccc1 + [CH2]O, 383
C-O: [CH2]c1ncccc1C(C)(C)C + [OH], 356
C-H: [CH2]C(C)(C)c1cccnc1CO + [H], 420
C-H: CC(C)(C)c1[c]ccnc1CO + [H], 459
C-H: CC(C)(C)c1c[c]cnc1CO + [H], 475
C-H: CC(C)(C)c1cc[c]nc1CO + [H], 453
C-H: CC(C)(C)c1cccnc1[CH]O + [H], 329
O-H: CC(C)(C)c1cccnc1C[O] + [H], 455

COC(=O)c1cc(Cc2ccccc2)[nH]n1

C-O: [CH3] + [O]C(=O)c1cc(Cc2ccccc2)[nH]n1, 366
C-O: C[O] + O=[C]c1cc(Cc2ccccc2)[nH]n1, 416
C-C: CO[C]=O + [c]1cc(Cc2ccccc2)[nH]n1, 464
C-C: COC(=O)c1c[c][nH]n1 + [CH2]c1ccccc1, 417
C-C: [CH2]c1cc(C(=O)OC)n[nH]1 + [c]1ccccc1, 383
C-H: [CH2]OC(=O)c1cc(Cc2ccccc2)[nH]n1 + [H], 414
C-H: COC(=O)c1[c]c(Cc2ccccc2)[nH]n1 + [H], 510
C-H: COC(=O)c1cc([CH]c2ccccc2)[nH]n1 + [H], 346
C-H: COC(=O)c1cc(Cc2[c]cccc2)[nH]n1 + [H], 472
C-H: COC(=O)c1cc(Cc2c[c]ccc2)[nH]n1 + [H], 472
C-H: COC(=O)c1cc(Cc2cc[c]cc2)[nH]n1 + [H], 473
N-H: COC(=O)C1=N[N]C(Cc2ccccc2)=C1 + [H], 450